# Calculated conformers (gas phase, atoms numbered as in the SMILES, hydrogens last, ±0.4 kJ/mol)

## CO[C@H]1CC[C@@]2(COc3cc(C)ccc3S(N)(=O)=O)O[C@@H]12

conformer	shape	relative energy (kJ/mol)
1	C1-O2-C3-C4 174°; C5-C6-C7-O8 -170°; C6-C7-O8-C9 82°; C7-O8-C9-C10 18°; C14-C15-S16-N17 -119°	0.0
2	C1-O2-C3-C4 173°; C5-C6-C7-O8 39°; C6-C7-O8-C9 65°; C7-O8-C9-C10 17°; C14-C15-S16-N17 122°	0.0
3	C1-O2-C3-C4 176°; C5-C6-C7-O8 -167°; C6-C7-O8-C9 -80°; C7-O8-C9-C10 -19°; C14-C15-S16-N17 -123°	0.6
4	C1-O2-C3-C4 -72°; C5-C6-C7-O8 55°; C6-C7-O8-C9 108°; C7-O8-C9-C10 -51°; C14-C15-S16-N17 -124°	1.5
5	C1-O2-C3-C4 -75°; C5-C6-C7-O8 -61°; C6-C7-O8-C9 -174°; C7-O8-C9-C10 -76°; C14-C15-S16-N17 -120°	5.8

## CC(=O)OCC(=O)Nc1cccc(C(F)(F)F)c1

conformer	shape	relative energy (kJ/mol)
1	C1-C2-O4-C5 -174°; C2-O4-C5-C6 -88°; O4-C5-C6-O7 -112°; C5-C6-N8-C9 -178°; C6-N8-C9-C10 1°; hydrogen bond N8-H···O3 1.98 Å	0.0
2	C1-C2-O4-C5 -174°; C2-O4-C5-C6 -88°; O4-C5-C6-O7 -112°; C5-C6-N8-C9 -178°; C6-N8-C9-C10 180°; hydrogen bond N8-H···O3 1.98 Å	0.7
3	C1-C2-O4-C5 -180°; C2-O4-C5-C6 -180°; O4-C5-C6-O7 -180°; C5-C6-N8-C9 -180°; C6-N8-C9-C10 -1°	1.1
4	C1-C2-O4-C5 -177°; C2-O4-C5-C6 -88°; O4-C5-C6-O7 -113°; C5-C6-N8-C9 -178°; C6-N8-C9-C10 -179°; hydrogen bond N8-H···O3 1.98 Å	1.2
5	C1-C2-O4-C5 180°; C2-O4-C5-C6 -180°; O4-C5-C6-O7 180°; C5-C6-N8-C9 180°; C6-N8-C9-C10 -180°	2.7

## O[C@]12CCCO[C@@]1(C(F)(F)F)CCCS2

conformer	shape	relative energy (kJ/mol)
1	H16-O1-C2-C3 -68°; O6-C7-C8-F9 42°; O1 on C2 equatorial; S15 on C2 axial; C8 on C7 axial; C12 on C7 equatorial; O1 on C2 axial; C3 on C2 equatorial; O6 on C7 axial; C8 on C7 equatorial	0.0
2	H16-O1-C2-C3 -159°; O6-C7-C8-F9 41°; O1 on C2 equatorial; S15 on C2 axial; C8 on C7 axial; C12 on C7 equatorial; O1 on C2 axial; C3 on C2 equatorial; O6 on C7 axial; C8 on C7 equatorial	7.9
3	H16-O1-C2-C3 -163°; O6-C7-C8-F9 41°	15.1

## C#Cc1cccc(NCC(=O)O)c1

conformer	shape	relative energy (kJ/mol)
1	C6-C7-N8-C9 164°; C7-N8-C9-C10 -163°; N8-C9-C10-O11 10°; C9-C10-O12-H21 -178°	0.0
2	C6-C7-N8-C9 -19°; C7-N8-C9-C10 -162°; N8-C9-C10-O11 11°; C9-C10-O12-H21 -178°	0.8
3	C6-C7-N8-C9 -163°; C7-N8-C9-C10 65°; N8-C9-C10-O11 20°; C9-C10-O12-H21 -177°	4.4
4	C6-C7-N8-C9 -20°; C7-N8-C9-C10 -65°; N8-C9-C10-O11 -20°; C9-C10-O12-H21 177°	5.2
5	C6-C7-N8-C9 -26°; C7-N8-C9-C10 89°; N8-C9-C10-O11 -164°; C9-C10-O12-H21 -4°	6.7